Distorted molecules: calculated positions (bohr), displacements from the relaxed shape (bohr), forces (hartree/bohr, ±0.00018) and work on the way back, half of force times distance (hartree); atoms in the order of the SMILES, hydrogens last

N#CC/C=C\[C@H]1C[C@H]1C(F)(F)F

{"atoms": ["N", "C", "C", "C", "C", "C", "C", "C", "C", "F", "F", "F", "H", "H", "H", "H", "H", "H", "H", "H"],
 "positions": [[6.422, -5.428, -1.661], [4.519, -4.228, -0.781], [2.434, -3.205, 0.156], [0.419, -2.685, -2.176], [-0.555, -0.395, -2.547], [0.64, 1.672, -1.164], [-1.185, 4.113, -1.119], [-0.875, 2.897, 1.69], [-3.251, 0.906, 2.812], [-3.801, 2.494, 4.451], [-1.797, -1.037, 4.019], [-4.593, 0.327, 1.168], [1.765, -4.355, 1.324], [2.86, -1.389, 1.18], [-0.208, -4.443, -2.811], [-1.758, -0.253, -3.834], [2.511, 2.367, -1.156], [-0.231, 6.053, -1.277], [-3.066, 4.229, -1.724], [0.411, 3.815, 2.671]],
 "displacements": [[-0.077, -0.156, -0.03], [-0.131, 0.238, 0.012], [0.138, 0.227, -0.08], [0.008, 0.163, -0.366], [-0.09, 0.143, -0.241], [0.232, -0.131, -0.151], [0.038, -0.007, -0.14], [-0.119, 0.18, 0.256], [-0.409, -0.37, 0.152], [0.194, -0.184, 0.028], [0.17, -0.238, 0.186], [0.023, -0.192, 0.137], [0.256, 0.463, -0.219], [0.118, 0.363, -0.155], [0.061, -0.005, 0.087], [0.12, 0.076, -0.065], [0.088, 0.226, -0.035], [0.113, 0.106, -0.088], [0.016, 0.293, 0.077], [-0.089, 0.263, -0.139]],
 "forces": [[-0.1404, 0.091, 0.0646], [0.2426, -0.1377, -0.1113], [-0.0463, 0.1659, -0.0835], [0.0318, -0.0028, 0.0693], [0.1367, -0.0431, 0.1098], [-0.0966, 0.0903, 0.0335], [0.0637, 0.0026, 0.0633], [-0.0579, -0.093, -0.1628], [0.3088, 0.0823, 0.0448], [-0.0958, 0.0312, 0.0957], [-0.0496, 0.0086, -0.0188], [-0.1359, -0.0675, -0.1037], [-0.071, -0.0961, 0.1023], [-0.007, -0.0167, -0.0112], [-0.0123, -0.02, -0.0232], [-0.1087, 0.0271, -0.1073], [0.0199, -0.0102, -0.0077], [-0.0135, -0.0325, 0.0029], [-0.0223, -0.0117, -0.0191], [0.0539, 0.0325, 0.0624]],
 "work": [[0.0027], [0.0329], [-0.019], [0.0128], [0.0225], [0.0196], [0.0032], [0.0258], [0.075], [0.0108], [0.007], [0.0022], [0.0425], [0.0026], [0.0013], [0.002], [0.0001], [0.0026], [0.0026], [0.0025]]}

Sum of the work: 0.2518 hartree. Energy above the relaxed shape: 0.2597 hartree

C=CC[C@H](O)OC(C)=O

{"atoms": ["C", "C", "C", "C", "O", "O", "C", "C", "O", "H", "H", "H", "H", "H", "H", "H", "H", "H", "H"],
 "positions": [[-2.129, 2.924, 5.775], [-0.628, 3.073, 3.712], [-1.22, 2.033, 1.242], [0.74, 0.142, 0.313], [3.025, 1.343, 0.082], [-0.185, -0.853, -2.031], [1.214, -2.694, -2.935], [0.105, -3.686, -5.368], [3.162, -3.439, -2.057], [-1.617, 3.689, 7.524], [-3.941, 1.933, 5.638], [1.172, 4.102, 3.817], [-1.255, 3.543, -0.255], [-3.1, 1.14, 1.165], [0.834, -1.413, 1.616], [4.185, 0.073, -0.293], [0.098, -2.17, -6.842], [1.28, -5.253, -6.197], [-1.762, -4.343, -5.133]],
 "displacements": [[-0.004, 0.012, 0.034], [-0.006, -0.045, -0.021], [0.023, -0.017, 0.052], [0.033, -0.005, -0.027], [0.018, -0.008, 0.054], [0.017, 0.012, 0.001], [-0.013, 0.028, 0.063], [-0.035, 0.038, 0.042], [0.005, 0.016, -0.039], [-0.014, -0.022, -0.021], [-0.016, -0.013, 0.013], [0.001, 0.011, -0.079], [0.035, 0.002, -0.02], [-0.015, 0.007, -0.057], [-0.032, 0.029, -0.028], [-0.049, 0.03, -0.013], [0.036, 0.038, -0.045], [-0.028, 0.002, -0.092], [0.021, 0.029, -0.046]],
 "forces": [[-0.0027, -0.0165, -0.042], [0.0036, 0.0168, 0.0365], [-0.0133, -0.0009, -0.0451], [-0.0175, 0.0131, 0.016], [-0.0177, 0.0231, 0.0008], [-0.006, 0.0149, 0.01], [-0.0059, -0.0165, -0.0394], [0.0345, -0.0008, -0.0303], [0.0144, -0.0018, 0.0153], [0.0071, 0.0111, 0.0213], [0.0068, 0.004, 0.0019], [-0.0075, -0.0056, 0.0027], [0.0007, -0.0097, 0.0145], [0.0075, 0.0012, 0.0035], [0.004, -0.011, 0.0055], [0.0269, -0.0234, -0.0068], [-0.0022, -0.009, 0.0159], [-0.0103, 0.016, 0.0153], [-0.0223, -0.005, 0.0044]],
 "work": [[0.0008], [0.0008], [0.0013], [0.0005], [0.0002], [0.0], [0.0014], [0.0013], [0.0003], [0.0004], [0.0001], [0.0001], [0.0001], [0.0002], [0.0003], [0.001], [0.0006], [0.0005], [0.0004]]}

Sum of the work: 0.0103 hartree. Energy above the relaxed shape: 0.0103 hartree